A relaxed molecule, computed positions (Å). Atoms in the order of the SMILES, hydrogens last

C=CC[C@@H]1CC[C@H](C)CC1:

Bonds of each atom but hydrogen, with their lengths:
C1: C2 1.332, H11 1.082, H12 1.081
C2: C1 1.332, C3 1.496, H13 1.086
C3: C2 1.496, C4 1.535, H14 1.091, H15 1.094
C4: C3 1.535, C5 1.531, C10 1.530, H16 1.095
C5: C4 1.531, C6 1.526, H17 1.091, H18 1.094
C6: C5 1.526, C7 1.527, H19 1.093, H20 1.093
C7: C6 1.527, C8 1.520, C9 1.526, H21 1.097
C8: C7 1.520, H22 1.091, H23 1.090, H24 1.092
C9: C7 1.526, C10 1.527, H25 1.092, H26 1.095
C10: C4 1.530, C9 1.527, H27 1.094, H28 1.092

Double bond: C1=C2

C7 [C@H]: H21, C8, C9 anticlockwise seen from C6

{"atoms": ["C", "C", "C", "C", "C", "C", "C", "C", "C", "C", "H", "H", "H", "H", "H", "H", "H", "H", "H", "H", "H", "H", "H", "H", "H", "H", "H", "H"],
 "positions": [[-1.761, 1.205, -2.902], [-1.082, 0.07, -2.743], [-0.966, -0.681, -1.454], [0.49, -0.845, -0.996], [0.595, -1.768, 0.221], [0.046, -1.122, 1.49], [0.724, 0.213, 1.789], [0.144, 0.858, 3.037], [0.613, 1.14, 0.582], [1.162, 0.495, -0.688], [-2.293, 1.659, -2.076], [-1.807, 1.707, -3.858], [-0.556, -0.352, -3.594], [-1.56, -0.175, -0.692], [-1.395, -1.68, -1.579], [1.032, -1.314, -1.824], [0.078, -2.708, 0.02], [1.649, -2.014, 0.383], [-1.03, -0.955, 1.391], [0.175, -1.8, 2.337], [1.789, 0.015, 1.96], [0.248, 0.206, 3.905], [0.637, 1.804, 3.262], [-0.92, 1.062, 2.899], [1.144, 2.073, 0.783], [-0.439, 1.41, 0.44], [2.235, 0.323, -0.558], [1.048, 1.174, -1.535]]}